Electron affinities of radicals (computed, isolated molecules, 298.15 K, ±0.017 eV)

| radical | anion | electron affinity (eV) |
| --- | --- | --- |
| [O]C(O)CO | [O-]C(O)CO | 2.818 |